Bond strengths (computed, isolated molecules, 298.15 K, machine-learned potential, ±2 kJ/mol):

O=C(CBr)Nc1cccc(C(F)(F)F)c1

| bond | radicals formed | bond dissociation enthalpy (kJ/mol) |
| --- | --- | --- |
| C-C | O=[C]Nc1cccc(C(F)(F)F)c1 + [CH2]Br | 362.0 |
| C-Br | [CH2]C(=O)Nc1cccc(C(F)(F)F)c1 + [Br] | 274.6 |
| C-N | O=[C]CBr + [NH]c1cccc(C(F)(F)F)c1 | 355.9 |
| C-N | [NH]C(=O)CBr + FC(F)(F)c1c[c]ccc1 | 471.2 |
| C-C | O=C(CBr)Nc1c[c]ccc1 + F[C](F)F | 461.1 |
| C-F | O=C(CBr)Nc1cccc([C](F)F)c1 + [F] | 498.7 |
| C-H | O=C([CH]Br)Nc1cccc(C(F)(F)F)c1 + [H] | 392.7 |
| N-H | O=C(CBr)[N]c1cccc(C(F)(F)F)c1 + [H] | 413.2 |
| C-H | O=C(CBr)Nc1[c]ccc(C(F)(F)F)c1 + [H] | 475.7 |
| C-H | O=C(CBr)Nc1c[c]cc(C(F)(F)F)c1 + [H] | 474.2 |
| C-H | O=C(CBr)Nc1cc[c]c(C(F)(F)F)c1 + [H] | 480.8 |
| C-H | O=C(CBr)Nc1[c]c(C(F)(F)F)ccc1 + [H] | 480.4 |

O=C(CBr)Nc1cccc(CO)c1

| bond | radicals formed | bond dissociation enthalpy (kJ/mol) |
| --- | --- | --- |
| C-C | O=[C]Nc1cccc(CO)c1 + [CH2]Br | 360.6 |
| C-Br | [CH2]C(=O)Nc1cccc(CO)c1 + [Br] | 275.3 |
| C-N | O=[C]CBr + [NH]c1cccc(CO)c1 | 353.3 |
| C-N | [NH]C(=O)CBr + OCc1c[c]ccc1 | 470.7 |
| C-C | O=C(CBr)Nc1c[c]ccc1 + [CH2]O | 415.7 |
| C-O | [CH2]c1cccc(NC(=O)CBr)c1 + [OH] | 341.4 |
| C-H | O=C([CH]Br)Nc1cccc(CO)c1 + [H] | 392.9 |
| N-H | O=C(CBr)[N]c1cccc(CO)c1 + [H] | 410.2 |
| C-H | O=C(CBr)Nc1[c]ccc(CO)c1 + [H] | 475.4 |
| C-H | O=C(CBr)Nc1c[c]cc(CO)c1 + [H] | 471.6 |
| C-H | O=C(CBr)Nc1cc[c]c(CO)c1 + [H] | 474.5 |
| C-H | O=C(CBr)Nc1cccc([CH]O)c1 + [H] | 347.7 |
| O-H | [O]Cc1cccc(NC(=O)CBr)c1 + [H] | 438.8 |
| C-H | O=C(CBr)Nc1[c]c(CO)ccc1 + [H] | 474.2 |

O=C(CBr)Nc1cccc(Cc2ccccc2)c1

| bond | radicals formed | bond dissociation enthalpy (kJ/mol) |
| --- | --- | --- |
| C-C | O=[C]Nc1cccc(Cc2ccccc2)c1 + [CH2]Br | 361.0 |
| C-Br | [CH2]C(=O)Nc1cccc(Cc2ccccc2)c1 + [Br] | 276.1 |
| C-N | O=[C]CBr + [NH]c1cccc(Cc2ccccc2)c1 | 353.4 |
| C-N | [NH]C(=O)CBr + [c]1cccc(Cc2ccccc2)c1 | 471.6 |
| C-C | O=C(CBr)Nc1c[c]ccc1 + [CH2]c1ccccc1 | 381.2 |
| C-C | [CH2]c1cccc(NC(=O)CBr)c1 + [c]1ccccc1 | 380.8 |
| C-H | O=C([CH]Br)Nc1cccc(Cc2ccccc2)c1 + [H] | 393.0 |
| N-H | O=C(CBr)[N]c1cccc(Cc2ccccc2)c1 + [H] | 415.3 |
| C-H | O=C(CBr)Nc1[c]ccc(Cc2ccccc2)c1 + [H] | 476.4 |
| C-H | O=C(CBr)Nc1c[c]cc(Cc2ccccc2)c1 + [H] | 470.9 |
| C-H | O=C(CBr)Nc1cc[c]c(Cc2ccccc2)c1 + [H] | 473.8 |
| C-H | O=C(CBr)Nc1cccc([CH]c2ccccc2)c1 + [H] | 348.7 |
| C-H | O=C(CBr)Nc1cccc(Cc2[c]cccc2)c1 + [H] | 471.4 |
| C-H | O=C(CBr)Nc1cccc(Cc2c[c]ccc2)c1 + [H] | 471.1 |
| C-H | O=C(CBr)Nc1cccc(Cc2cc[c]cc2)c1 + [H] | 472.5 |
| C-H | O=C(CBr)Nc1[c]c(Cc2ccccc2)ccc1 + [H] | 475.9 |

O=C(CBr)Nc1cccc(F)c1

| bond | radicals formed | bond dissociation enthalpy (kJ/mol) |
| --- | --- | --- |
| C-C | O=[C]Nc1cccc(F)c1 + [CH2]Br | 361.8 |
| C-Br | [CH2]C(=O)Nc1cccc(F)c1 + [Br] | 275.2 |
| C-N | O=[C]CBr + [NH]c1cccc(F)c1 | 354.8 |
| C-N | [NH]C(=O)CBr + Fc1c[c]ccc1 | 470.6 |
| C-F | O=C(CBr)Nc1c[c]ccc1 + [F] | 529.3 |
| C-H | O=C([CH]Br)Nc1cccc(F)c1 + [H] | 393.0 |
| N-H | O=C(CBr)[N]c1cccc(F)c1 + [H] | 420.5 |
| C-H | O=C(CBr)Nc1[c]ccc(F)c1 + [H] | 478.4 |
| C-H | O=C(CBr)Nc1c[c]cc(F)c1 + [H] | 474.2 |
| C-H | O=C(CBr)Nc1cc[c]c(F)c1 + [H] | 485.3 |
| C-H | O=C(CBr)Nc1[c]c(F)ccc1 + [H] | 484.5 |

O=C(CBr)Nc1cccc(S)c1

| bond | radicals formed | bond dissociation enthalpy (kJ/mol) |
| --- | --- | --- |
| C-C | O=[C]Nc1cccc(S)c1 + [CH2]Br | 361.6 |
| C-Br | [CH2]C(=O)Nc1cccc(S)c1 + [Br] | 275.2 |
| C-N | O=[C]CBr + [NH]c1cccc(S)c1 | 354.9 |
| C-N | [NH]C(=O)CBr + Sc1c[c]ccc1 | 471.2 |
| C-S | O=C(CBr)Nc1c[c]ccc1 + [SH] | 368.3 |
| C-H | O=C([CH]Br)Nc1cccc(S)c1 + [H] | 392.9 |
| N-H | O=C(CBr)[N]c1cccc(S)c1 + [H] | 418.9 |
| C-H | O=C(CBr)Nc1[c]ccc(S)c1 + [H] | 477.4 |
| C-H | O=C(CBr)Nc1c[c]cc(S)c1 + [H] | 472.9 |
| C-H | O=C(CBr)Nc1cc[c]c(S)c1 + [H] | 477.2 |
| S-H | O=C(CBr)Nc1cccc([S])c1 + [H] | 339.0 |
| C-H | O=C(CBr)Nc1[c]c(S)ccc1 + [H] | 473.6 |

O=C(CBr)Nc1cccc([N+](=O)[O-])c1

| bond | radicals formed | bond dissociation enthalpy (kJ/mol) |
| --- | --- | --- |
| C-C | O=[C]Nc1cccc([N+](=O)[O-])c1 + [CH2]Br | 362.7 |
| C-Br | [CH2]C(=O)Nc1cccc([N+](=O)[O-])c1 + [Br] | 273.9 |
| C-N | O=[C]CBr + [NH]c1cccc([N+](=O)[O-])c1 | 357.5 |
| C-N | [NH]C(=O)CBr + O=[N+]([O-])c1c[c]ccc1 | 471.6 |
| C-H | O=C([CH]Br)Nc1cccc([N+](=O)[O-])c1 + [H] | 392.3 |
| N-H | O=C(CBr)[N]c1cccc([N+](=O)[O-])c1 + [H] | 416.8 |
| C-H | O=C(CBr)Nc1[c]ccc([N+](=O)[O-])c1 + [H] | 476.4 |
| C-H | O=C(CBr)Nc1c[c]cc([N+](=O)[O-])c1 + [H] | 474.9 |
| C-H | O=C(CBr)Nc1cc[c]c([N+](=O)[O-])c1 + [H] | 486.7 |
| C-H | O=C(CBr)Nc1[c]c([N+](=O)[O-])ccc1 + [H] | 486.7 |
| C-N | O=C(CBr)Nc1c[c]ccc1 + O=[N+][O-] | 306.0 |